Calculated heats of reaction (isolated molecules, 298.15 K, machine-learned potential, ±0.7 kcal/mol)

reaction,type,heat of reaction (kcal/mol)
NCc1cccc(S)c1 + O[N+](=O)[O-] = NCc1cccc(S)c1[N+](=O)[O-] + O,nitration of the aromatic ring with nitric acid,-27.0